Bond dissociation enthalpies of CSc1cscc1C(F)(F)F, calculated (isolated molecules, 298.15 K, from a machine-learned potential, ±2 kJ/mol)

bond,radicals formed,bond dissociation enthalpy (kJ/mol)
C-S,methyl radical ([CH3]) + FC(F)(F)c1cscc1[S],279.2
C-S,C[S] + FC(F)(F)c1[c]csc1,370.9
C-H,[CH2]Sc1cscc1C(F)(F)F + hydrogen atom ([H]),400.0
C-C,CSc1[c]csc1 + F[C](F)F,470.5
C-H,CSc1cs[c]c1C(F)(F)F + hydrogen atom ([H]),496.0
C-H,CSc1[c]scc1C(F)(F)F + hydrogen atom ([H]),497.7
C-F,CSc1cscc1[C](F)F + fluorine atom ([F]),505.3